Computed tautomeric equilibria (gas phase, 298.15 K, ±0.018 to 0.04 eV):

| tautomer A | tautomer B | ΔH (A to B) (eV) | ΔG (A to B) (eV) |
| --- | --- | --- | --- |
| C=Cc1ccc(C(=O)OC)cc1C(N)=O | C=Cc1ccc(C(=O)OC)cc1C(=N)O | 0.490 | 0.516 |
| CS(=O)(=O)CC=NCC=O | CS(=O)(=O)CC=NC=CO | 0.018 | 0.028 |
| CC(=O)Oc1cnc(CO)cn1 | C=C(O)Oc1cnc(CO)cn1 | 0.954 | 1.003 |
| CSc1c[nH]c(C#N)n1 | CSc1cnc(C#N)[nH]1 | 0.041 | 0.046 |
| CC1CC(c2ccccc2)CCC1=O | CC1CC(c2ccccc2)CC=C1O | 0.447 | 0.450 |
| CC1CC(c2ccccc2)CCC1=O | CC1=C(O)CCC(c2ccccc2)C1 | 0.401 | 0.380 |
| CC1CCN(O)C(=O)C1 | CC1C=C(O)N(O)CC1 | 0.998 | 1.005 |
| CC(=O)C(N)C(=O)OCCO | CC(=O)C(=N)C(O)OCCO | 0.895 | 0.896 |
| CC(=O)C(N)C(=O)OCCO | C=C(O)C(N)=C(O)OCCO | 1.247 | 1.286 |
| CC(=O)C(N)C(=O)OCCO | C=C(O)C(=N)C(O)OCCO | 1.204 | 1.259 |
| CC(=O)OC(CN(C)C)c1ccc(N)cc1 | C=C(O)OC(CN(C)C)c1ccc(N)cc1 | 1.074 | 1.119 |
| O=Cc1ccc2ccc(S)cc2n1 | O=Cc1ccc2c(n1)CC(=S)C=C2 | 0.701 | 0.699 |
| O=Cc1ccc2ccc(S)cc2n1 | O=Cc1ccc2ccc(=S)cc-2[nH]1 | 0.617 | 0.641 |
| Nc1scc(SC23CCCC(O)C2CCNC3)c1NO | N=C1SC=C(SC23CCCC(O)C2CCNC3)C1NO | 0.728 | 0.742 |
| COC(=O)C1CCN(Cc2ccccc2)C(=O)C1 | COC(O)=C1C=C(O)N(Cc2ccccc2)CC1 | 2.029 | 2.016 |
| COC(=O)C1CCN(Cc2ccccc2)C(=O)C1 | COC(O)=C1CCN(Cc2ccccc2)C(=O)C1 | 1.174 | 1.152 |
| COC(=O)C1CCN(Cc2ccccc2)C(=O)C1 | COC(=O)C1C=C(O)N(Cc2ccccc2)CC1 | 1.052 | 1.056 |
| COC(=O)C1CCC(=O)C(C(=O)O)C1 | COC(O)=C1CC=C(O)C(=C(O)O)C1 | 2.287 | 2.269 |
| COC(=O)C1CCC(=O)C(C(=O)O)C1 | COC(=O)C1CC=C(O)C(C(=O)O)C1 | 0.364 | 0.371 |